Acidities of C=CSC(C#N)C=C (computed, isolated molecules, 298.15 K, machine-learned potential, ±0.02 eV):

ion formed,atom,deprotonation enthalpy (eV)
C=CS[C-](C#N)C=C,C,14.797